Calculated positions (Å), relaxed molecules. Atoms in the order of the SMILES, hydrogens last

CS[SiH2]CP(C)C

Bonds of each atom but hydrogen, with their lengths:
C1: S2 1.822, H8 1.087, H9 1.087, H10 1.087
S2: C1 1.822, Si3 2.119
Si3: S2 2.119, C4 1.871, H11 1.476, H12 1.479
C4: Si3 1.871, P5 1.842, H13 1.094, H14 1.097
P5: C4 1.842, C6 1.835, C7 1.836
C6: P5 1.835, H15 1.090, H16 1.091, H17 1.089
C7: P5 1.836, H18 1.090, H19 1.090, H20 1.091

Angles: C1–S2–Si3 100°, S2–Si3–C4 114°, Si3–C4–P5 116°, C4–P5–C6 99°, C4–P5–C7 100°, C6–P5–C7 99°

Positions:
C1 -0.696 2.839 0.990
S2 -0.478 1.866 2.515
Si3 -0.992 -0.066 1.813
C4 0.364 -0.905 0.835
P5 0.792 -0.127 -0.779
C6 2.020 -1.349 -1.384
C7 -0.655 -0.668 -1.772
H8 -1.715 2.744 0.624
H9 0.010 2.525 0.226
H10 -0.507 3.876 1.255
H11 -1.270 -0.863 3.024
H12 -2.216 0.039 0.989
H13 1.262 -0.879 1.459
H14 0.096 -1.958 0.684
H15 2.280 -1.124 -2.418
H16 1.634 -2.368 -1.326
H17 2.927 -1.280 -0.785
H18 -1.545 -0.115 -1.473
H19 -0.465 -0.455 -2.824
H20 -0.846 -1.736 -1.655

CC#C[C@H]1C=C1[Si](C)(C)C

Bonds of each atom but hydrogen, with their lengths:
C1: C2 1.460, H11 1.089, H12 1.089, H13 1.089
C2: C1 1.460, C3 1.209
C3: C2 1.209, C4 1.446
C4: C3 1.446, C5 1.489, C6 1.543, H14 1.085
C5: C4 1.489, C6 1.300, H15 1.074
C6: C4 1.543, C5 1.300, Si7 1.847
Si7: C6 1.847, C8 1.863, C9 1.863, C10 1.864
C8: Si7 1.863, H16 1.090, H17 1.092, H18 1.091
C9: Si7 1.863, H19 1.091, H20 1.091, H21 1.091
C10: Si7 1.864, H22 1.090, H23 1.090, H24 1.091

Double bond: C5=C6
Triple bond: C2#C3

Angles: C1–C2–C3 180°, C2–C3–C4 179°, C3–C4–C5 121°, C3–C4–C6 119°, C5–C4–C6 51°, C4–C5–C6 67°, C4–C6–C5 62°, C4–C6–Si7 140°, C5–C6–Si7 157°, C6–Si7–C8 110°, C6–Si7–C9 107°, C6–Si7–C10 108°, C8–Si7–C9 111°, C8–Si7–C10 111°, C9–Si7–C10 110°

Positions:
C1 -0.387 -4.343 -0.448
C2 -0.465 -3.108 0.326
C3 -0.529 -2.084 0.966
C4 -0.604 -0.845 1.708
C5 0.624 -0.212 2.264
C6 0.176 0.386 1.200
Si7 0.196 1.559 -0.226
C8 1.600 2.767 -0.021
C9 0.413 0.530 -1.764
C10 -1.443 2.446 -0.263
H11 -0.114 -4.137 -1.482
H12 0.357 -5.019 -0.030
H13 -1.347 -4.857 -0.449
H14 -1.552 -0.674 2.207
H15 1.380 -0.299 3.022
H16 2.555 2.247 0.055
H17 1.653 3.445 -0.875
H18 1.472 3.370 0.879
H19 1.384 0.033 -1.768
H20 -0.356 -0.242 -1.822
H21 0.345 1.150 -2.659
H22 -1.589 3.047 0.634
H23 -2.266 1.734 -0.330
H24 -1.502 3.110 -1.127

OCCC(=S)C1CC1

Bonds of each atom but hydrogen, with their lengths:
O1: C2 1.413, H9 0.963
C2: O1 1.413, C3 1.516, H10 1.088, H11 1.093
C3: C2 1.516, C4 1.506, H12 1.096, H13 1.095
C4: C3 1.506, S5 1.633, C6 1.473
S5: C4 1.633
C6: C4 1.473, C7 1.519, C8 1.518, H14 1.081
C7: C6 1.519, C8 1.482, H15 1.079, H16 1.078
C8: C6 1.518, C7 1.482, H17 1.080, H18 1.079

Double bond: C4=S5

Angles: O1–C2–C3 113°, C2–C3–C4 117°, C3–C4–S5 123°, C3–C4–C6 114°, S5–C4–C6 123°, C4–C6–C7 120°, C4–C6–C8 119°, C7–C6–C8 58°, C6–C7–C8 61°, C6–C8–C7 61°

Positions:
O1 -1.860 1.993 1.650
C2 -2.210 1.337 0.448
C3 -1.408 0.071 0.220
C4 0.059 0.242 -0.072
S5 0.803 1.695 -0.125
C6 0.768 -1.026 -0.313
C7 1.918 -1.068 -1.304
C8 2.208 -1.175 0.145
H9 -0.981 2.360 1.508
H10 -3.263 1.078 0.537
H11 -2.096 2.005 -0.409
H12 -1.837 -0.496 -0.614
H13 -1.491 -0.577 1.099
H14 0.152 -1.913 -0.255
H15 2.140 -0.127 -1.784
H16 1.991 -1.953 -1.915
H17 2.487 -2.137 0.549
H18 2.622 -0.307 0.634

N#Cc1ccc(CC(=O)/N=C/[C@H]2CO2)cc1

Bonds of each atom but hydrogen, with their lengths:
N1: C2 1.157
C2: N1 1.157, C3 1.434
C3: C2 1.434, C4 1.395, C16 1.397
C4: C3 1.395, C5 1.387, H17 1.081
C5: C4 1.387, C6 1.394, H18 1.082
C6: C5 1.394, C7 1.508, C15 1.396
C7: C6 1.508, C8 1.516, H19 1.088, H20 1.087
C8: C7 1.516, O9 1.207, N10 1.410
O9: C8 1.207
N10: C8 1.410, C11 1.270
C11: N10 1.270, C12 1.473, H21 1.093
C12: C11 1.473, C13 1.466, O14 1.431, H22 1.082
C13: C12 1.466, O14 1.420, H23 1.083, H24 1.082
O14: C12 1.431, C13 1.420
C15: C6 1.396, C16 1.387, H25 1.082
C16: C3 1.397, C15 1.387, H26 1.080

Double bonds: C8=O9, N10=C11
Triple bond: N1#C2
Aromatic bonds: C3:C4, C3:C16, C4:C5, C5:C6, C6:C15, C15:C16

Angles: N1–C2–C3 180°, C2–C3–C4 120°, C2–C3–C16 120°, C4–C3–C16 120°, C3–C4–C5 120°, C4–C5–C6 121°, C5–C6–C7 121°, C5–C6–C15 119°, C7–C6–C15 120°, C6–C7–C8 109°, C7–C8–O9 124°, C7–C8–N10 114°, O9–C8–N10 123°, C8–N10–C11 117°, N10–C11–C12 121°, C11–C12–C13 119°, C11–C12–O14 114°, C13–C12–O14 59°, C12–C13–O14 59°, C12–O14–C13 62°, C6–C15–C16 121°, C3–C16–C15 120°

Positions:
N1 1.658 4.703 2.046
C2 1.401 3.580 1.934
C3 1.085 2.187 1.802
C4 1.917 1.351 1.058
C5 1.610 0.003 0.942
C6 0.481 -0.525 1.566
C7 0.118 -1.980 1.410
C8 -0.924 -2.125 0.319
O9 -2.080 -2.401 0.530
N10 -0.410 -1.933 -0.980
C11 -0.894 -0.976 -1.661
C12 -0.466 -0.738 -3.050
C13 -1.434 -0.186 -4.003
O14 -0.433 0.642 -3.429
C15 -0.350 0.322 2.301
C16 -0.054 1.671 2.424
H17 2.795 1.759 0.578
H18 2.254 -0.646 0.363
H19 0.997 -2.560 1.137
H20 -0.310 -2.374 2.328
H21 -1.641 -0.285 -1.261
H22 0.356 -1.344 -3.408
H23 -2.445 0.019 -3.673
H24 -1.305 -0.409 -5.054
H25 -1.232 -0.081 2.780
H26 -0.693 2.325 2.998